Computed conformers (isolated molecules, atoms numbered as in the SMILES, hydrogens last, from a machine-learned potential, ±0.4 kJ/mol):

CO[C@@H]1C[C@@H](C)C[C@@H]1C(C)C:

{"conformer": "1", "shape": "C1-O2-C3-C4 -79°; C7-C8-C9-C10 -176°", "relative_energy_kj_per_mol": 0.00}
{"conformer": "2", "shape": "C1-O2-C3-C4 -81°; C7-C8-C9-C10 -45°", "relative_energy_kj_per_mol": 11.74}
{"conformer": "3", "shape": "C1-O2-C3-C4 -79°; C7-C8-C9-C10 82°", "relative_energy_kj_per_mol": 11.95}
{"conformer": "4", "shape": "C1-O2-C3-C4 -77°; C7-C8-C9-C10 81°", "relative_energy_kj_per_mol": 12.26}

CO[C@@H]1C[C@@H](C)C[C@H]1C(C)C:

{"conformer": "1", "shape": "C1-O2-C3-C4 -79°; C7-C8-C9-C10 -55°", "relative_energy_kj_per_mol": 0.00}
{"conformer": "2", "shape": "C1-O2-C3-C4 -79°; C7-C8-C9-C10 60°", "relative_energy_kj_per_mol": 4.77}
{"conformer": "3", "shape": "C1-O2-C3-C4 -80°; C7-C8-C9-C10 59°", "relative_energy_kj_per_mol": 4.96}
{"conformer": "4", "shape": "C1-O2-C3-C4 -167°; C7-C8-C9-C10 -167°", "relative_energy_kj_per_mol": 5.07}
{"conformer": "5", "shape": "C1-O2-C3-C4 54°; C7-C8-C9-C10 -54°", "relative_energy_kj_per_mol": 10.49}

CO[C@@H]1C[C@H](C)C[C@H]1C(C)C:

{"conformer": "1", "shape": "C1-O2-C3-C4 -71°; C7-C8-C9-C10 171°", "relative_energy_kj_per_mol": 0.00}
{"conformer": "2", "shape": "C1-O2-C3-C4 -69°; C7-C8-C9-C10 56°", "relative_energy_kj_per_mol": 1.87}
{"conformer": "3", "shape": "C1-O2-C3-C4 -165°; C7-C8-C9-C10 -46°", "relative_energy_kj_per_mol": 4.38}
{"conformer": "4", "shape": "C1-O2-C3-C4 -80°; C7-C8-C9-C10 -178°", "relative_energy_kj_per_mol": 6.15}
{"conformer": "5", "shape": "C1-O2-C3-C4 -139°; C7-C8-C9-C10 -61°", "relative_energy_kj_per_mol": 10.18}

C=Cc1cnoc1CCO:

{"conformer": "1", "shape": "C1-C2-C3-C4 1°; O6-C7-C8-C9 87°; C7-C8-C9-O10 65°; C8-C9-O10-H19 -66°", "relative_energy_kj_per_mol": 0.00}
{"conformer": "2", "shape": "C1-C2-C3-C4 -3°; O6-C7-C8-C9 59°; C7-C8-C9-O10 -72°; C8-C9-O10-H19 57°", "relative_energy_kj_per_mol": 1.33}
{"conformer": "3", "shape": "C1-C2-C3-C4 151°; O6-C7-C8-C9 -77°; C7-C8-C9-O10 -63°; C8-C9-O10-H19 69°", "relative_energy_kj_per_mol": 3.28}
{"conformer": "4", "shape": "C1-C2-C3-C4 -7°; O6-C7-C8-C9 -93°; C7-C8-C9-O10 -69°; C8-C9-O10-H19 170°", "relative_energy_kj_per_mol": 3.62}
{"conformer": "5", "shape": "C1-C2-C3-C4 -1°; O6-C7-C8-C9 79°; C7-C8-C9-O10 180°; C8-C9-O10-H19 179°", "relative_energy_kj_per_mol": 5.06}

O=C1OC[C@@H](c2ccc(Cl)cc2)[C@H]1B(O)O:

{"conformer": "1", "shape": "C4-C5-C6-C7 50°; C5-C13-B14-O15 138°; C13-B14-O15-H25 -2°; C13-B14-O16-H26 -179°; hydrogen bond O15-H···O1 1.95 Å", "relative_energy_kj_per_mol": 0.00}
{"conformer": "2", "shape": "C4-C5-C6-C7 57°; C5-C13-B14-O15 152°; C13-B14-O15-H25 -8°; C13-B14-O16-H26 12°; hydrogen bond O15-H···O1 1.94 Å", "relative_energy_kj_per_mol": 14.01}
{"conformer": "3", "shape": "C4-C5-C6-C7 167°; C5-C13-B14-O15 81°; C13-B14-O15-H25 8°; C13-B14-O16-H26 179°", "relative_energy_kj_per_mol": 29.74}
{"conformer": "4", "shape": "C4-C5-C6-C7 160°; C5-C13-B14-O15 55°; C13-B14-O15-H25 180°; C13-B14-O16-H26 -179°", "relative_energy_kj_per_mol": 33.08}
{"conformer": "5", "shape": "C4-C5-C6-C7 25°; C5-C13-B14-O15 65°; C13-B14-O15-H25 180°; C13-B14-O16-H26 179°", "relative_energy_kj_per_mol": 34.40}

CO/C(COC(C)=O)=N/CS:

{"conformer": "1", "shape": "C1-O2-C3-C4 180°; O2-C3-C4-O5 -47°; C3-C4-O5-C6 -70°; C4-O5-C6-C7 177°; C3-N9-C10-S11 75°", "relative_energy_kj_per_mol": 0.00}
{"conformer": "2", "shape": "C1-O2-C3-C4 -179°; O2-C3-C4-O5 31°; C3-C4-O5-C6 68°; C4-O5-C6-C7 -176°; C3-N9-C10-S11 95°", "relative_energy_kj_per_mol": 2.23}
{"conformer": "3", "shape": "C1-O2-C3-C4 179°; O2-C3-C4-O5 120°; C3-C4-O5-C6 172°; C4-O5-C6-C7 -178°; C3-N9-C10-S11 106°", "relative_energy_kj_per_mol": 3.87}
{"conformer": "4", "shape": "C1-O2-C3-C4 -178°; O2-C3-C4-O5 0°; C3-C4-O5-C6 77°; C4-O5-C6-C7 -176°; C3-N9-C10-S11 80°", "relative_energy_kj_per_mol": 5.51}
{"conformer": "5", "shape": "C1-O2-C3-C4 -180°; O2-C3-C4-O5 43°; C3-C4-O5-C6 67°; C4-O5-C6-C7 -178°; C3-N9-C10-S11 -173°", "relative_energy_kj_per_mol": 11.08}